Bond dissociation enthalpy by substituent (computed, gas phase, 298.15 K, machine-learned potential, ±0.02 eV):

| substituent | molecule | product | bond dissociation enthalpy (eV) |
| --- | --- | --- | --- |
| bromo | CC(C)(C)C(CBr)N=O | CC(C)(C)[CH]N=O + [CH2]Br | 2.481 |
| trifluoromethoxy | CC(C)(C)C(COC(F)(F)F)N=O | CC(C)(C)[CH]N=O + [CH2]OC(F)(F)F | 2.524 |
| cyclobutyl | CC(C)(C)C(CC1CCC1)N=O | CC(C)(C)[CH]N=O + [CH2]C1CCC1 | 2.526 |
| 2-hydroxyethyl | CC(C)(C)C(CCCO)N=O | CC(C)(C)[CH]N=O + [CH2]CCO | 2.562 |
| hydroxymethyl | CC(C)(C)C(CCO)N=O | CC(C)(C)[CH]N=O + [CH2]CO | 2.567 |
| H | CC(N=O)C(C)(C)C | [CH3] + CC(C)(C)[CH]N=O | 2.570 |